Relaxed molecules: calculated positions (Å); atoms in the order of the SMILES, hydrogens last

atom x y z
Si1 -0.250 -1.978 -1.278
C2 -0.168 -0.346 -0.417
C3 0.423 -0.250 0.777
O4 0.572 0.863 1.554
C5 -0.022 2.033 1.125
Br6 0.978 2.918 -0.310
H7 0.403 -2.987 -0.421
H8 0.438 -1.921 -2.582
H9 -1.650 -2.379 -1.521
H10 -0.569 0.541 -0.893
H11 0.876 -1.093 1.280
H12 -0.009 2.728 1.952
H13 -1.023 1.872 0.734

Bonds of each atom but hydrogen, with their lengths:
Si1: C2 1.847, H7 1.476, H8 1.475, H9 1.476
C2: Si1 1.847, C3 1.336, H10 1.084
C3: C2 1.336, O4 1.366, H11 1.081
O4: C3 1.366, C5 1.380
C5: O4 1.380, Br6 1.960, H12 1.080, H13 1.087
Br6: C5 1.960

Double bond: C2=C3

SMILES: [SiH3]/C=C/OCBr

atom x y z
C1 -1.260 0.472 -3.370
C2 -0.090 0.214 -2.773
C3 1.116 -0.184 -3.576
C4 0.060 0.293 -1.301
C5 -0.706 1.182 -0.542
C6 -0.580 1.233 0.840
C7 0.325 0.411 1.506
C8 0.475 0.460 3.005
O9 0.394 -0.812 3.613
C10 -0.895 -1.377 3.495
C11 1.106 -0.465 0.754
C12 0.979 -0.520 -0.627
H13 -2.149 0.713 -2.803
H14 -1.353 0.427 -4.446
H15 0.915 -0.080 -4.640
H16 1.389 -1.223 -3.389
H17 1.979 0.428 -3.317
H18 -1.395 1.849 -1.040
H19 -1.190 1.925 1.408
H20 1.456 0.848 3.275
H21 -0.285 1.131 3.426
H22 -0.877 -2.323 4.027
H23 -1.649 -0.724 3.947
H24 -1.163 -1.553 2.451
H25 1.807 -1.114 1.261
H26 1.595 -1.211 -1.184

Bonds of each atom but hydrogen, with their lengths:
C1: C2 1.339, H13 1.082, H14 1.081
C2: C1 1.339, C3 1.503, C4 1.482
C3: C2 1.503, H15 1.088, H16 1.090, H17 1.089
C4: C2 1.482, C5 1.398, C12 1.400
C5: C4 1.398, C6 1.389, H18 1.081
C6: C5 1.389, C7 1.392, H19 1.083
C7: C6 1.392, C8 1.507, C11 1.394
C8: C7 1.507, O9 1.412, H20 1.089, H21 1.098
O9: C8 1.412, C10 1.412
C10: O9 1.412, H22 1.085, H23 1.095, H24 1.092
C11: C7 1.394, C12 1.388, H25 1.082
C12: C4 1.400, C11 1.388, H26 1.080

Double bond: C1=C2
Aromatic bonds: C4:C5, C4:C12, C5:C6, C6:C7, C7:C11, C11:C12

SMILES: C=C(C)c1ccc(COC)cc1

atom x y z
C1 -1.463 -0.254 -1.703
O2 -0.171 -0.785 -1.948
C3 0.735 -0.612 -0.859
C4 0.274 -1.355 0.357
C5 0.109 -0.790 1.552
C6 0.372 0.655 1.802
Cl7 -1.161 1.420 2.413
C8 0.832 1.411 0.604
C9 0.993 0.839 -0.588
H10 -1.428 0.821 -1.519
H11 -2.046 -0.449 -2.598
H12 -1.940 -0.737 -0.848
H13 1.656 -1.072 -1.226
H14 0.063 -2.408 0.221
H15 -0.235 -1.370 2.399
H16 1.063 0.786 2.633
H17 1.025 2.466 0.744
H18 1.321 1.430 -1.435

Bonds of each atom but hydrogen, with their lengths:
C1: O2 1.418, H10 1.091, H11 1.086, H12 1.092
O2: C1 1.418, C3 1.427
C3: O2 1.427, C4 1.498, C9 1.498, H13 1.093
C4: C3 1.498, C5 1.332, H14 1.083
C5: C4 1.332, C6 1.490, H15 1.083
C6: C5 1.490, Cl7 1.819, C8 1.489, H16 1.089
Cl7: C6 1.819
C8: C6 1.489, C9 1.332, H17 1.082
C9: C3 1.498, C8 1.332, H18 1.084

Double bonds: C4=C5, C8=C9

SMILES: CO[C@@H]1C=C[C@H](Cl)C=C1

atom x y z
C1 -1.942 -0.478 -2.180
O2 -1.998 -0.394 -0.754
C3 -0.858 -0.024 -0.154
C4 -1.051 0.003 1.349
C5 -0.981 1.362 1.882
N6 -0.906 2.439 2.298
N7 0.183 0.243 -0.822
C8 1.393 0.613 -0.130
C9 2.120 -0.585 0.442
O10 1.612 -1.625 0.765
O11 3.430 -0.328 0.592
H12 -2.935 -0.786 -2.487
H13 -1.685 0.488 -2.606
H14 -1.195 -1.208 -2.483
H15 -0.283 -0.609 1.818
H16 -2.022 -0.422 1.585
H17 2.062 1.112 -0.826
H18 1.235 1.307 0.703
H19 3.819 -1.107 1.009

Bonds of each atom but hydrogen, with their lengths:
C1: O2 1.430, H12 1.084, H13 1.087, H14 1.088
O2: C1 1.430, C3 1.340
C3: O2 1.340, C4 1.516, N7 1.265
C4: C3 1.516, C5 1.461, H15 1.088, H16 1.086
C5: C4 1.461, N6 1.157
N6: C5 1.157
N7: C3 1.265, C8 1.442
C8: N7 1.442, C9 1.514, H17 1.087, H18 1.096
C9: C8 1.514, O10 1.202, O11 1.343
O10: C9 1.202
O11: C9 1.343, H19 0.965

Double bonds: C3=N7, C9=O10
Triple bond: C5#N6

SMILES: CO/C(CC#N)=N/CC(=O)O

atom x y z
C1 0.651 -2.157 2.577
C2 -0.650 -1.919 2.403
O3 -1.250 -1.124 1.482
C4 -0.405 -0.461 0.548
C5 -1.221 0.693 0.044
C6 -0.793 1.841 -0.481
S7 0.894 2.349 -0.662
C8 0.844 2.472 -2.456
O9 1.786 1.209 -0.336
C10 0.034 -1.406 -0.560
Cl11 -1.327 -1.883 -1.613
H12 1.432 -1.731 1.968
H13 0.939 -2.809 3.385
H14 -1.398 -2.373 3.037
H15 0.497 -0.103 1.043
H16 -2.291 0.540 0.118
H17 -1.497 2.603 -0.794
H18 0.600 1.493 -2.864
H19 1.835 2.788 -2.773
H20 0.102 3.213 -2.747
H21 0.778 -0.913 -1.177
H22 0.439 -2.321 -0.140

Bonds of each atom but hydrogen, with their lengths:
C1: C2 1.334, H12 1.078, H13 1.077
C2: C1 1.334, O3 1.357, H14 1.081
O3: C2 1.357, C4 1.423
C4: O3 1.423, C5 1.501, C10 1.521, H15 1.089
C5: C4 1.501, C6 1.333, H16 1.083
C6: C5 1.333, S7 1.771, H17 1.084
S7: C6 1.771, C8 1.799, O9 1.484
C8: S7 1.799, H18 1.088, H19 1.087, H20 1.088
O9: S7 1.484
C10: C4 1.521, Cl11 1.786, H21 1.085, H22 1.085
Cl11: C10 1.786

Double bonds: C1=C2, C5=C6, S7=O9

SMILES: C=CO[C@H](/C=C\[S@](C)=O)CCl

atom x y z
Si1 0.832 1.757 -0.065
C2 -0.115 0.154 0.026
C3 0.259 -1.150 -0.094
C4 -0.949 -1.874 0.081
N5 -1.966 -1.083 0.289
O6 -1.449 0.206 0.256
H7 0.311 2.583 -1.167
H8 2.238 1.396 -0.314
H9 0.705 2.484 1.207
H10 1.245 -1.534 -0.280
H11 -1.113 -2.937 0.063

Bonds of each atom but hydrogen, with their lengths:
Si1: C2 1.864, H7 1.472, H8 1.473, H9 1.471
C2: Si1 1.864, C3 1.362, O6 1.355
C3: C2 1.362, C4 1.419, H10 1.074
C4: C3 1.419, N5 1.305, H11 1.076
N5: C4 1.305, O6 1.389
O6: C2 1.355, N5 1.389

Aromatic bonds: C2:C3, C2:O6, C3:C4, C4:N5, N5:O6

SMILES: [SiH3]c1ccno1

atom x y z
C1 -0.772 -2.968 -1.597
C2 -0.520 -2.405 -0.559
C3 -0.223 -1.777 0.725
O4 -0.204 -2.455 1.737
C5 0.047 -0.323 0.758
C6 0.340 0.225 2.119
C7 0.013 0.380 -0.393
C8 0.253 1.801 -0.543
C9 0.200 2.408 -1.736
H10 -0.995 -3.475 -2.503
H11 -0.498 0.035 2.788
H12 1.201 -0.283 2.550
H13 0.536 1.292 2.095
H14 -0.214 -0.159 -1.306
H15 0.482 2.384 0.338
H16 0.380 3.467 -1.839
H17 -0.027 1.849 -2.635

Bonds of each atom but hydrogen, with their lengths:
C1: C2 1.207, H10 1.062
C2: C1 1.207, C3 1.460
C3: C2 1.460, O4 1.218, C5 1.479
O4: C3 1.218
C5: C3 1.479, C6 1.496, C7 1.349
C6: C5 1.496, H11 1.089, H12 1.089, H13 1.085
C7: C5 1.349, C8 1.449, H14 1.084
C8: C7 1.449, C9 1.340, H15 1.081
C9: C8 1.340, H16 1.079, H17 1.083

Double bonds: C3=O4, C5=C7, C8=C9
Triple bond: C1#C2

SMILES: C#CC(=O)/C(C)=C/C=C

atom x y z
N1 -0.258 -2.301 0.265
C2 0.510 -1.138 -0.098
O3 1.453 -1.367 -1.136
C4 1.246 -0.641 1.141
O5 2.151 -1.700 1.509
C6 2.956 -1.433 2.550
F7 2.271 -1.172 3.665
F8 3.718 -2.489 2.762
F9 3.743 -0.380 2.323
C10 -0.411 -0.029 -0.569
C11 -0.013 0.840 -1.585
C12 -0.840 1.883 -1.978
C13 -2.058 2.043 -1.339
N14 -2.935 3.147 -1.749
O15 -2.533 3.890 -2.632
O16 -4.011 3.257 -1.181
C17 -2.479 1.196 -0.325
C18 -1.644 0.156 0.057
H19 -0.695 -2.691 -0.559
H20 0.342 -3.007 0.670
H21 2.134 -1.945 -0.780
H22 0.548 -0.456 1.953
H23 1.812 0.256 0.899
H24 0.938 0.687 -2.070
H25 -0.556 2.565 -2.765
H26 -3.438 1.356 0.141
H27 -1.950 -0.528 0.834

Bonds of each atom but hydrogen, with their lengths:
N1: C2 1.440, H19 1.011, H20 1.011
C2: N1 1.440, O3 1.421, C4 1.524, C10 1.517
O3: C2 1.421, H21 0.962
C4: C2 1.524, O5 1.441, H22 1.087, H23 1.088
O5: C4 1.441, C6 1.343
C6: O5 1.343, F7 1.334, F8 1.319, F9 1.334
F7: C6 1.334
F8: C6 1.319
F9: C6 1.334
C10: C2 1.517, C11 1.395, C18 1.395
C11: C10 1.395, C12 1.388, H24 1.078
C12: C11 1.388, C13 1.385, H25 1.079
C13: C12 1.385, N14 1.468, C17 1.387
N14: C13 1.468, O15 1.222, O16 1.222
O15: N14 1.222
O16: N14 1.222
C17: C13 1.387, C18 1.387, H26 1.078
C18: C10 1.395, C17 1.387, H27 1.079

Double bond: N14=O15
Aromatic bonds: C10:C11, C10:C18, C11:C12, C12:C13, C13:C17, C17:C18

SMILES: N[C@](O)(COC(F)(F)F)c1ccc([N+](=O)[O-])cc1